## Effects of one substituent (computed, isolated molecules, 298.15 K, ±3 kJ/mol)

### Bond dissociation enthalpy

substituent: molecule, product, bond dissociation enthalpy (kJ/mol)
- ethynyl: C#CCNS(=O)(=O)CN(C)C, C#C[CH2] + CN(C)CS([NH])(=O)=O, 316.2
- phenyl: CN(C)CS(=O)(=O)NCc1ccccc1, CN(C)CS([NH])(=O)=O + [CH2]c1ccccc1, 325.4
- isopropyl: CC(C)CNS(=O)(=O)CN(C)C, [CH2]C(C)C + CN(C)CS([NH])(=O)=O, 377.8
- methylsulfonyl: CN(C)CS(=O)(=O)NCS(C)(=O)=O, CN(C)CS([NH])(=O)=O + [CH2]S(C)(=O)=O, 386.8
- nitro: CN(C)CS(=O)(=O)NC[N+](=O)[O-], CN(C)CS([NH])(=O)=O + [CH2][N+](=O)[O-], 387.6

substituent: molecule, product, bond dissociation enthalpy (kJ/mol)
- vinyl: C=Cc1coc(-c2ccccc2)n1, C=Cc1[c]oc(-c2ccccc2)n1 + [H], 507.2
- benzyl: c1ccc(Cc2coc(-c3ccccc3)n2)cc1, [c]1oc(-c2ccccc2)nc1Cc1ccccc1 + [H], 509.8
- carboxy: O=C(O)c1coc(-c2ccccc2)n1, O=C(O)c1[c]oc(-c2ccccc2)n1 + [H], 515.4
- acetamido: CC(=O)Nc1coc(-c2ccccc2)n1, CC(=O)Nc1[c]oc(-c2ccccc2)n1 + [H], 516.9
- nitro: O=[N+]([O-])c1coc(-c2ccccc2)n1, O=[N+]([O-])c1[c]oc(-c2ccccc2)n1 + [H], 517.8

### Deprotonation enthalpy

substituent: molecule, product, deprotonation enthalpy (kJ/mol)
- bromo: O=C(CCc1ccccc1)c1cccc(Br)c1, O=C([CH-]Cc1ccccc1)c1cccc(Br)c1, 1466.8
- chloro: O=C(CCc1ccccc1)c1cccc(Cl)c1, O=C([CH-]Cc1ccccc1)c1cccc(Cl)c1, 1467.7
- ethynyl: C#Cc1cccc(C(=O)CCc2ccccc2)c1, C#Cc1cccc(C(=O)[CH-]Cc2ccccc2)c1, 1473.0
- H: O=C(CCc1ccccc1)c1ccccc1, O=C([CH-]Cc1ccccc1)c1ccccc1, 1485.6
- amino: Nc1cccc(C(=O)CCc2ccccc2)c1, Nc1cccc(C(=O)[CH-]Cc2ccccc2)c1, 1489.8